# Bond strengths, computed (gas phase, 298.15 K, some bonds left out, machine-learned potential, ±0.5 kcal/mol)

## O=C1OCCC1Br

{"bond": "C-Br", "radicals_formed": "O=C1[CH]CCO1 + bromine atom, [Br]", "bond_dissociation_enthalpy_kcal_per_mol": 62.7}
{"bond": "C-H", "radicals_formed": "O=C1OCC[C]1Br + hydrogen atom, [H]", "bond_dissociation_enthalpy_kcal_per_mol": 92.6}
{"bond": "C-H", "radicals_formed": "O=C1OC[CH]C1Br + hydrogen atom, [H]", "bond_dissociation_enthalpy_kcal_per_mol": 96.7}
{"bond": "C-H", "radicals_formed": "O=C1O[CH]CC1Br + hydrogen atom, [H]", "bond_dissociation_enthalpy_kcal_per_mol": 98.3}

## CN(C)C1CC(=O)N(Cl)C1

{"bond": "Cl-N", "radicals_formed": "CN(C)C1C[N]C(=O)C1 + chlorine atom, [Cl]", "bond_dissociation_enthalpy_kcal_per_mol": 63.8}
{"bond": "C-N", "radicals_formed": "methyl radical, [CH3] + C[N]C1CC(=O)N(Cl)C1", "bond_dissociation_enthalpy_kcal_per_mol": 79.1}
{"bond": "C-N", "radicals_formed": "C[N]C + O=C1C[CH]CN1Cl", "bond_dissociation_enthalpy_kcal_per_mol": 79.2}
{"bond": "C-H", "radicals_formed": "CN(C)[C]1CC(=O)N(Cl)C1 + hydrogen atom, [H]", "bond_dissociation_enthalpy_kcal_per_mol": 91.6}
{"bond": "C-H", "radicals_formed": "[CH2]N(C)C1CC(=O)N(Cl)C1 + hydrogen atom, [H]", "bond_dissociation_enthalpy_kcal_per_mol": 93.6}
{"bond": "C-H", "radicals_formed": "CN(C)C1[CH]N(Cl)C(=O)C1 + hydrogen atom, [H]", "bond_dissociation_enthalpy_kcal_per_mol": 94.8}
{"bond": "C-H", "radicals_formed": "CN(C)C1[CH]C(=O)N(Cl)C1 + hydrogen atom, [H]", "bond_dissociation_enthalpy_kcal_per_mol": 96.8}

## NCC(N)C(=O)OCC(F)(F)F

{"bond": "C-C", "radicals_formed": "[CH2]N + N[CH]C(=O)OCC(F)(F)F", "bond_dissociation_enthalpy_kcal_per_mol": 63.9}
{"bond": "C-H", "radicals_formed": "NC[C](N)C(=O)OCC(F)(F)F + hydrogen atom, [H]", "bond_dissociation_enthalpy_kcal_per_mol": 77.8}
{"bond": "C-N", "radicals_formed": "NC[CH]C(=O)OCC(F)(F)F + amino radical, [NH2]", "bond_dissociation_enthalpy_kcal_per_mol": 81.6}
{"bond": "C-C", "radicals_formed": "N[CH]CN + O=[C]OCC(F)(F)F", "bond_dissociation_enthalpy_kcal_per_mol": 87.3}
{"bond": "C-N", "radicals_formed": "amino radical, [NH2] + [CH2]C(N)C(=O)OCC(F)(F)F", "bond_dissociation_enthalpy_kcal_per_mol": 87.6}
{"bond": "C-H", "radicals_formed": "N[CH]C(N)C(=O)OCC(F)(F)F + hydrogen atom, [H]", "bond_dissociation_enthalpy_kcal_per_mol": 91.4}
{"bond": "C-C", "radicals_formed": "[CH2]OC(=O)C(N)CN + F[C](F)F", "bond_dissociation_enthalpy_kcal_per_mol": 96.6}
{"bond": "C-O", "radicals_formed": "NCC(N)[C]=O + [O]CC(F)(F)F", "bond_dissociation_enthalpy_kcal_per_mol": 98.8}
{"bond": "N-H", "radicals_formed": "[NH]CC(N)C(=O)OCC(F)(F)F + hydrogen atom, [H]", "bond_dissociation_enthalpy_kcal_per_mol": 99.8}
{"bond": "C-H", "radicals_formed": "NCC(N)C(=O)O[CH]C(F)(F)F + hydrogen atom, [H]", "bond_dissociation_enthalpy_kcal_per_mol": 100.0}
{"bond": "N-H", "radicals_formed": "[NH]C(CN)C(=O)OCC(F)(F)F + hydrogen atom, [H]", "bond_dissociation_enthalpy_kcal_per_mol": 100.9}
{"bond": "C-F", "radicals_formed": "NCC(N)C(=O)OC[C](F)F + fluorine atom, [F]", "bond_dissociation_enthalpy_kcal_per_mol": 127.0}

## CC(=O)NCOCCF

{"bond": "C-O", "radicals_formed": "[CH2]NC(C)=O + [O]CCF", "bond_dissociation_enthalpy_kcal_per_mol": 83.6}
{"bond": "C-O", "radicals_formed": "CC(=O)NC[O] + [CH2]CF", "bond_dissociation_enthalpy_kcal_per_mol": 86.5}
{"bond": "C-C", "radicals_formed": "methyl radical, [CH3] + O=[C]NCOCCF", "bond_dissociation_enthalpy_kcal_per_mol": 88.6}
{"bond": "C-C", "radicals_formed": "[CH2]OCNC(C)=O + [CH2]F", "bond_dissociation_enthalpy_kcal_per_mol": 90.1}
{"bond": "C-H", "radicals_formed": "CC(=O)NCO[CH]CF + hydrogen atom, [H]", "bond_dissociation_enthalpy_kcal_per_mol": 93.9}
{"bond": "C-H", "radicals_formed": "CC(=O)N[CH]OCCF + hydrogen atom, [H]", "bond_dissociation_enthalpy_kcal_per_mol": 95.3}
{"bond": "C-N", "radicals_formed": "CC([NH])=O + [CH2]OCCF", "bond_dissociation_enthalpy_kcal_per_mol": 96.4}
{"bond": "C-N", "radicals_formed": "acetyl radical, C[C]=O + [NH]COCCF", "bond_dissociation_enthalpy_kcal_per_mol": 96.7}
{"bond": "C-H", "radicals_formed": "[CH2]C(=O)NCOCCF + hydrogen atom, [H]", "bond_dissociation_enthalpy_kcal_per_mol": 98.3}
{"bond": "C-H", "radicals_formed": "CC(=O)NCOC[CH]F + hydrogen atom, [H]", "bond_dissociation_enthalpy_kcal_per_mol": 100.3}
{"bond": "N-H", "radicals_formed": "CC(=O)[N]COCCF + hydrogen atom, [H]", "bond_dissociation_enthalpy_kcal_per_mol": 108.8}
{"bond": "C-F", "radicals_formed": "[CH2]COCNC(C)=O + fluorine atom, [F]", "bond_dissociation_enthalpy_kcal_per_mol": 112.6}

## CC(C)C1CCCC(Br)C1

{"bond": "C-Br", "radicals_formed": "CC(C)C1C[CH]CCC1 + bromine atom, [Br]", "bond_dissociation_enthalpy_kcal_per_mol": 72.3}
{"bond": "C-C", "radicals_formed": "isopropyl radical, C[CH]C + BrC1C[CH]CCC1", "bond_dissociation_enthalpy_kcal_per_mol": 85.6}
{"bond": "C-C", "radicals_formed": "methyl radical, [CH3] + C[CH]C1CCCC(Br)C1", "bond_dissociation_enthalpy_kcal_per_mol": 87.0}
{"bond": "C-H", "radicals_formed": "CC(C)C1[CH]C(Br)CCC1 + hydrogen atom, [H]", "bond_dissociation_enthalpy_kcal_per_mol": 96.3}
{"bond": "C-H", "radicals_formed": "C[C](C)C1CCCC(Br)C1 + hydrogen atom, [H]", "bond_dissociation_enthalpy_kcal_per_mol": 96.3}
{"bond": "C-H", "radicals_formed": "CC(C)[C]1CCCC(Br)C1 + hydrogen atom, [H]", "bond_dissociation_enthalpy_kcal_per_mol": 96.9}
{"bond": "C-H", "radicals_formed": "CC(C)C1CCC[C](Br)C1 + hydrogen atom, [H]", "bond_dissociation_enthalpy_kcal_per_mol": 97.4}
{"bond": "C-H", "radicals_formed": "CC(C)C1C[CH]CC(Br)C1 + hydrogen atom, [H]", "bond_dissociation_enthalpy_kcal_per_mol": 98.8}
{"bond": "C-H", "radicals_formed": "CC(C)C1[CH]CCC(Br)C1 + hydrogen atom, [H]", "bond_dissociation_enthalpy_kcal_per_mol": 99.0}
{"bond": "C-H", "radicals_formed": "[CH2]C(C)C1CCCC(Br)C1 + hydrogen atom, [H]", "bond_dissociation_enthalpy_kcal_per_mol": 101.2}

## N#CN1CCC(Cc2ccccc2)CC1

{"bond": "C-C", "radicals_formed": "N#CN1CC[CH]CC1 + benzyl radical, [CH2]c1ccccc1", "bond_dissociation_enthalpy_kcal_per_mol": 77.8}
{"bond": "C-H", "radicals_formed": "N#CN1CCC([CH]c2ccccc2)CC1 + hydrogen atom, [H]", "bond_dissociation_enthalpy_kcal_per_mol": 88.9}
{"bond": "C-H", "radicals_formed": "N#CN1[CH]CC(Cc2ccccc2)CC1 + hydrogen atom, [H]", "bond_dissociation_enthalpy_kcal_per_mol": 94.8}
{"bond": "C-H", "radicals_formed": "N#CN1CC[C](Cc2ccccc2)CC1 + hydrogen atom, [H]", "bond_dissociation_enthalpy_kcal_per_mol": 98.1}
{"bond": "C-H", "radicals_formed": "N#CN1C[CH]C(Cc2ccccc2)CC1 + hydrogen atom, [H]", "bond_dissociation_enthalpy_kcal_per_mol": 101.0}
{"bond": "C-C", "radicals_formed": "[CH2]C1CCN(C#N)CC1 + phenyl radical, [c]1ccccc1", "bond_dissociation_enthalpy_kcal_per_mol": 104.0}
{"bond": "C-N", "radicals_formed": "[C]#N + c1ccc(CC2CC[N]CC2)cc1", "bond_dissociation_enthalpy_kcal_per_mol": 111.5}
{"bond": "C-H", "radicals_formed": "N#CN1CCC(Cc2[c]cccc2)CC1 + hydrogen atom, [H]", "bond_dissociation_enthalpy_kcal_per_mol": 112.3}
{"bond": "C-H", "radicals_formed": "N#CN1CCC(Cc2c[c]ccc2)CC1 + hydrogen atom, [H]", "bond_dissociation_enthalpy_kcal_per_mol": 112.6}
{"bond": "C-H", "radicals_formed": "N#CN1CCC(Cc2cc[c]cc2)CC1 + hydrogen atom, [H]", "bond_dissociation_enthalpy_kcal_per_mol": 113.0}